**Electron affinities of radicals, computed (gas phase, 298.15 K, from a machine-learned potential, ±0.5 kcal/mol)**

radical,anion,electron affinity (kcal/mol)
N#C[C](N)C(=O)O,N#C[C-](N)C(=O)O,49.6
N#C[C](Nc1cccs1)C(=O)O,N#C[C-](Nc1cccs1)C(=O)O,58.5
N#CC([N]c1cccs1)C(=O)O,N#CC([N-]c1cccs1)C(=O)O,67.3
N#CCC([N]Br)C(=O)O,N#CCC([N-]Br)C(=O)O,70.1
N#C[CH]C(NCl)C(=O)O,N#C[CH-]C(NCl)C(=O)O,59.2
N#CCC(NCl)C([O])=O,N#CCC(NCl)C(=O)[O-],103.4